Calculated isomers of C5H6N2O4 (isolated molecules, 298.15 K, machine-learned potential, ±2 kJ/mol):

| isomer | enthalpy above the lowest of these (kJ/mol) |
| --- | --- |
| O=C1CC(=O)N(CO)C(=O)N1 | 0 |
| CON1C(=O)CC(=O)NC1=O | 201 |